Calculated enthalpies of homolysis (gas phase, 298.15 K, some bonds left out, ±0.5 kcal/mol)

CS(=O)C=CC=CN:

| bond | radicals formed | enthalpy of homolysis (kcal/mol) |
| --- | --- | --- |
| C-C | [CH]=CS(C)=O + [CH]=CN | 119.3 |
| C-H | CS(=O)[C]=CC=CN + [H] (hydrogen atom) | 108.7 |
| C-H | CS(=O)C=CC=[C]N + [H] (hydrogen atom) | 108.3 |
| C-H | CS(=O)C=C[C]=CN + [H] (hydrogen atom) | 106.0 |
| C-N | [CH]=CC=CS(C)=O + [NH2] (amino radical) | 105.2 |
| C-H | CS(=O)C=[C]C=CN + [H] (hydrogen atom) | 102.7 |
| C-H | [CH2]S(=O)C=CC=CN + [H] (hydrogen atom) | 102.4 |
| N-H | CS(=O)C=CC=C[NH] + [H] (hydrogen atom) | 82.7 |
| C-S | C[S]=O + [CH]=CC=CN | 66.9 |
| C-S | [CH3] (methyl radical) + NC=CC=C[S]=O | 48.5 |

COOC1CCCC(C(N)=O)C1:

| bond | radicals formed | enthalpy of homolysis (kcal/mol) |
| --- | --- | --- |
| N-H | COOC1CCCC(C([NH])=O)C1 + [H] (hydrogen atom) | 112.4 |
| C-H | COOC1[CH]C(C(N)=O)CCC1 + [H] (hydrogen atom) | 101.3 |
| C-H | COOC1CC[CH]C(C(N)=O)C1 + [H] (hydrogen atom) | 100.0 |
| C-H | COOC1[CH]CCC(C(N)=O)C1 + [H] (hydrogen atom) | 99.7 |
| C-H | COOC1C[CH]CC(C(N)=O)C1 + [H] (hydrogen atom) | 99.1 |
| C-N | COOC1CCCC([C]=O)C1 + [NH2] (amino radical) | 98.7 |
| C-H | COOC1CCC[C](C(N)=O)C1 + [H] (hydrogen atom) | 92.7 |
| C-C | COOC1C[CH]CCC1 + N[C]=O | 86.7 |
| C-O | CO[O] + NC(=O)C1C[CH]CCC1 | 70.9 |
| C-O | [CH3] (methyl radical) + NC(=O)C1CCCC(O[O])C1 | 66.4 |
| O-O | C[O] (methoxy radical) + NC(=O)C1CCCC([O])C1 | 39.6 |

NCc1coc(CO)n1:

| bond | radicals formed | enthalpy of homolysis (kcal/mol) |
| --- | --- | --- |
| C-H | NCc1[c]oc(CO)n1 + [H] (hydrogen atom) | 121.7 |
| C-C | NCc1co[c]n1 + [CH2]O | 108.1 |
| O-H | NCc1coc(C[O])n1 + [H] (hydrogen atom) | 107.8 |
| C-C | [CH2]N + OCc1n[c]co1 | 104.1 |
| N-H | [NH]Cc1coc(CO)n1 + [H] (hydrogen atom) | 101.0 |
| C-H | NCc1coc([CH]O)n1 + [H] (hydrogen atom) | 81.7 |
| C-H | N[CH]c1coc(CO)n1 + [H] (hydrogen atom) | 81.3 |
| C-O | [CH2]c1nc(CN)co1 + [OH] (hydroxyl radical) | 81.1 |
| C-N | [NH2] (amino radical) + [CH2]c1coc(CO)n1 | 74.4 |

[SiH3]CCC(Cl)c1ccncc1:

| bond | radicals formed | enthalpy of homolysis (kcal/mol) |
| --- | --- | --- |
| C-H | [SiH3]CCC(Cl)c1[c]cncc1 + [H] (hydrogen atom) | 113.4 |
| C-H | [SiH3]CCC(Cl)c1c[c]ncc1 + [H] (hydrogen atom) | 107.3 |
| C-C | [SiH3]CC[CH]Cl + [c]1ccncc1 | 99.8 |
| C-H | [SiH3][CH]CC(Cl)c1ccncc1 + [H] (hydrogen atom) | 97.6 |
| C-H | [SiH3]C[CH]C(Cl)c1ccncc1 + [H] (hydrogen atom) | 96.2 |
| Si-H | [SiH2]CCC(Cl)c1ccncc1 + [H] (hydrogen atom) | 92.6 |
| C-C | [CH2][SiH3] + [CH2]C(Cl)c1ccncc1 | 87.2 |
| C-H | [SiH3]CC[C](Cl)c1ccncc1 + [H] (hydrogen atom) | 86.4 |
| C-Si | [SiH3] + [CH2]CC(Cl)c1ccncc1 | 86.1 |
| C-C | [CH2]C[SiH3] + Cl[CH]c1ccncc1 | 75.3 |
| C-Cl | [SiH3]CC[CH]c1ccncc1 + [Cl] (chlorine atom) | 73.1 |